# Geometry and vibrations of O=C(O)/C=C\CC(=O)O, C5H6O4, calculated (isolated molecules, Å, at the energy minimum)

Frequencies (harmonic, cm-1): 57, 93, 152, 177, 210, 351, 364, 468, 532, 588, 620, 678, 719, 769, 813, 834, 897, 913, 972, 1017, 1048, 1166, 1201, 1258, 1302, 1311, 1354, 1418, 1462, 1494, 1688, 1759, 1840, 3084, 3149, 3177, 3213, 3562, 3767
Zero-point energy: 296 kJ/mol
Entropy at 298.15 K (vibrations below 60 cm^-1 counted as 60): 381.5 J/(mol K)
Rotational constants (GHz): 3.791, 0.975, 0.834

15
C5H6O4
O -1.292 2.689 -0.525
H -0.725 3.352 -0.941
C -0.780 -0.613 0.738
H -1.456 -1.364 1.128
C 1.190 -1.736 -0.291
C 0.681 -0.914 0.892
O 0.590 1.522 -0.790
C -0.565 1.572 -0.414
H 1.223 -0.096 -1.251
C -1.335 0.471 0.181
O 1.359 -2.921 -0.238
H -2.409 0.588 0.170
O 1.423 -1.037 -1.407
H 1.260 0.004 0.966
H 0.835 -1.517 1.781